## Calculated reaction enthalpies from bond strengths (gas phase, 298.15 K, bond dissociation enthalpies in kJ/mol, from a machine-learned potential, ±3 kJ/mol)

CN(C)CC(=O)c1ccc(C(F)(F)F)cc1 + hydrogen, [H][H] -> CN(C)CC(=O)c1ccccc1 + fluoroform, FC(F)F; broken C-C in CN(C)CC(=O)c1ccc(C(F)(F)F)cc1 460, H-H in hydrogen, [H][H] 435; formed C-H in CN(C)CC(=O)c1ccccc1 471, C-H in fluoroform, FC(F)F 446; ΔH 895 - 917 = -22 kJ/mol